# Computed conformers (isolated molecules, atoms numbered as in the SMILES, hydrogens last, from a machine-learned potential, ±0.004 eV)

## CCN(C)c1ccc(S(=O)(=O)[C@]2(F)C[C@@H]3CCCN[C@H]3C2)c(N)c1

{"conformer": "1", "shape": "C1-C2-N3-C4 -82°; C2-N3-C5-C6 15°; C7-C8-S9-O10 -28°; C8-S9-C12-F13 -58°; C8-C22-N23-H48 -24°; C14 on C15 equatorial; C21 on C20 equatorial; hydrogen bond N23-H···O11 1.97 Å", "delta_e_ev": 0.000}
{"conformer": "2", "shape": "C1-C2-N3-C4 -82°; C2-N3-C5-C6 -170°; C7-C8-S9-O10 -28°; C8-S9-C12-F13 -59°; C8-C22-N23-H48 -160°; C14 on C15 equatorial; C21 on C20 equatorial; hydrogen bond N23-H···O11 1.96 Å", "delta_e_ev": 0.009}
{"conformer": "3", "shape": "C1-C2-N3-C4 -83°; C2-N3-C5-C6 -172°; C7-C8-S9-O10 -18°; C8-S9-C12-F13 63°; C8-C22-N23-H48 -161°; C14 on C15 equatorial; C21 on C20 equatorial; hydrogen bond N23-H···O11 2.02 Å", "delta_e_ev": 0.029}
{"conformer": "4", "shape": "C1-C2-N3-C4 81°; C2-N3-C5-C6 169°; C7-C8-S9-O10 -19°; C8-S9-C12-F13 63°; C8-C22-N23-H48 157°; C14 on C15 equatorial; C21 on C20 equatorial; hydrogen bond N23-H···O11 2.05 Å", "delta_e_ev": 0.041}

## CCN(C)c1csc(NO)n1

{"conformer": "1", "shape": "C1-C2-N3-C4 -70°; C2-N3-C5-C6 -149°; S7-C8-N9-O10 -28°; C8-N9-O10-H22 122°", "delta_e_ev": 0.000}
{"conformer": "2", "shape": "C1-C2-N3-C4 -70°; C2-N3-C5-C6 -150°; S7-C8-N9-O10 29°; C8-N9-O10-H22 -123°", "delta_e_ev": 0.003}
{"conformer": "3", "shape": "C1-C2-N3-C4 -77°; C2-N3-C5-C6 143°; S7-C8-N9-O10 -31°; C8-N9-O10-H22 123°", "delta_e_ev": 0.038}
{"conformer": "4", "shape": "C1-C2-N3-C4 -70°; C2-N3-C5-C6 13°; S7-C8-N9-O10 28°; C8-N9-O10-H22 -122°", "delta_e_ev": 0.046}
{"conformer": "5", "shape": "C1-C2-N3-C4 -71°; C2-N3-C5-C6 -149°; S7-C8-N9-O10 -171°; C8-N9-O10-H22 2°; hydrogen bond O10-H···N11 1.98 Å", "delta_e_ev": 0.083}